Conformers of N[C@]1(/N=C\c2ccccc2)CO[C@@H]1Nc1cnc2ccncc2c1 (computed, isolated molecules, atoms numbered as in the SMILES, hydrogens last, ±0.004 eV):

conformer: shape, relative energy (eV)
1: H25-N1-C2-N3 146°; N1-C2-N3-C4 96°; N3-C4-C5-C6 125°; O12-C13-N14-C15 111°; C13-N14-C15-C16 159°; hydrogen bond N14-H···N1 2.24 Å, 0.000
2: H25-N1-C2-N3 -174°; N1-C2-N3-C4 -93°; N3-C4-C5-C6 -142°; O12-C13-N14-C15 75°; C13-N14-C15-C16 178°, 0.071
3: H25-N1-C2-N3 -148°; N1-C2-N3-C4 -90°; N3-C4-C5-C6 -146°; O12-C13-N14-C15 161°; C13-N14-C15-C16 28°, 0.097
4: H25-N1-C2-N3 -52°; N1-C2-N3-C4 -50°; N3-C4-C5-C6 -49°; O12-C13-N14-C15 -180°; C13-N14-C15-C16 175°, 0.110